Conformers, computed (gas phase, atoms numbered as in the SMILES, hydrogens last, ±0.1 kcal/mol)

NNc1ccc2cnccc2c1:

conformer	shape	ΔE (kcal/mol)
1	H13-N1-N2-C3 82°; N1-N2-C3-C4 162°	0.00
2	H13-N1-N2-C3 -148°; N1-N2-C3-C4 -165°	1.20
3	H13-N1-N2-C3 86°; N1-N2-C3-C4 -29°	1.41
4	H13-N1-N2-C3 -147°; N1-N2-C3-C4 28°	1.72

CC(C)(C)c1ccc2ccc(C#N)nc2c1:

conformer	shape	ΔE (kcal/mol)
1	C1-C2-C5-C6 -60°	0.00
2	C1-C2-C5-C6 -120°	0.91

C#C[C@H]1C[C@H]1/C=C/c1ccc(F)cc1:

conformer	shape	ΔE (kcal/mol)
1	C4-C5-C6-C7 -147°; C6-C7-C8-C9 163°	0.00
2	C4-C5-C6-C7 -22°; C6-C7-C8-C9 -10°	1.26

C#C[C@H]1C[C@H]1/C=C\c1ccc(F)cc1:

conformer	shape	ΔE (kcal/mol)
1	C4-C5-C6-C7 -125°; C6-C7-C8-C9 -146°	0.00
2	C4-C5-C6-C7 -160°; C6-C7-C8-C9 -41°	0.18
3	C4-C5-C6-C7 -167°; C6-C7-C8-C9 -38°	0.22
4	C4-C5-C6-C7 -51°; C6-C7-C8-C9 -34°	1.31